Calculated reaction enthalpies from bond strengths (isolated molecules, 298.15 K, bond dissociation enthalpies in kcal/mol, machine-learned potential, ±0.5 kcal/mol)

CCOc1ccc[nH]1 + O -> CCO + Oc1ccc[nH]1
Broken: C-O in CCOc1ccc[nH]1 48.7, O-H in O 118.6
Formed: C-O in CCO 93.9, O-H in Oc1ccc[nH]1 67.8
ΔH = 167.3 - 161.7 = 5.6 kcal/mol